Bonds broken and formed, calculated (isolated molecules, 298.15 K, bond dissociation enthalpies in kcal/mol, ±0.5 kcal/mol)

[SiH3]C1CN1 + OO -> ON1CC1[SiH3] + O
Broken: N-H in [SiH3]C1CN1 92.2, O-O in OO 50.1
Formed: N-O in ON1CC1[SiH3] 59.3, H-O in O 118.6
ΔH = 142.3 - 177.9 = -35.6 kcal/mol

C1CC(N2CC2)C1 + Cl -> ClC1(N2CC2)CCC1 + [H][H]
Broken: C-H in C1CC(N2CC2)C1 95.1, Cl-H in Cl 103.0
Formed: C-Cl in ClC1(N2CC2)CCC1 85.5, H-H in [H][H] 104.1
ΔH = 198.1 - 189.6 = 8.5 kcal/mol

C=CC1CN1[N+](=O)[O-] + ClCl -> Cl + C=CC1(Cl)CN1[N+](=O)[O-]
Broken: H-C in C=CC1CN1[N+](=O)[O-] 95.1, Cl-Cl in ClCl 57.8
Formed: H-Cl in Cl 103.0, C-Cl in C=CC1(Cl)CN1[N+](=O)[O-] 76.5
ΔH = 152.9 - 179.5 = -26.6 kcal/mol